Calculated conformers (isolated molecules, atoms numbered as in the SMILES, hydrogens last, from a machine-learned potential, ±0.004 eV)

**C[C@@H](CN)[C@H]1c2cccc(O)c2[C@@H](N(C)C)C[C@@H]1F**

| conformer | shape | relative energy (eV) |
| --- | --- | --- |
| 1 | C1-C2-C3-N4 68°; C2-C3-N4-H26 -58°; C1-C2-C5-C6 63°; C9-C10-O11-H32 164°; C12-C13-N14-C15 63°; hydrogen bond O11-H···N14 1.78 Å | 0.000 |
| 2 | C1-C2-C3-N4 -172°; C2-C3-N4-H26 72°; C1-C2-C5-C6 -29°; C9-C10-O11-H32 167°; C12-C13-N14-C15 65°; hydrogen bond O11-H···N14 1.74 Å | 0.005 |
| 3 | C1-C2-C3-N4 -176°; C2-C3-N4-H26 159°; C1-C2-C5-C6 -38°; C9-C10-O11-H32 167°; C12-C13-N14-C15 -167°; hydrogen bond O11-H···N14 1.73 Å | 0.037 |
| 4 | C1-C2-C3-N4 -55°; C2-C3-N4-H26 177°; C1-C2-C5-C6 65°; C9-C10-O11-H32 164°; C12-C13-N14-C15 63°; hydrogen bond O11-H···N14 1.78 Å | 0.038 |

**C[C@@H](CN)CO[C@@H]1C[C@@H]1O**

| conformer | shape | relative energy (eV) |
| --- | --- | --- |
| 1 | C1-C2-C3-N4 71°; C2-C3-N4-H17 -170°; C1-C2-C5-O6 -50°; C2-C5-O6-C7 -163°; C5-O6-C7-C8 150°; hydrogen bond O10-H···N4 1.90 Å | 0.000 |
| 2 | C1-C2-C3-N4 175°; C2-C3-N4-H17 -78°; C1-C2-C5-O6 -71°; C2-C5-O6-C7 170°; C5-O6-C7-C8 -81°; hydrogen bond O10-H···O6 2.10 Å | 0.108 |
| 3 | C1-C2-C3-N4 -176°; C2-C3-N4-H17 57°; C1-C2-C5-O6 -60°; C2-C5-O6-C7 -169°; C5-O6-C7-C8 158° | 0.117 |
| 4 | C1-C2-C3-N4 -173°; C2-C3-N4-H17 -174°; C1-C2-C5-O6 64°; C2-C5-O6-C7 -176°; C5-O6-C7-C8 160°; hydrogen bond O10-H···O6 2.16 Å | 0.118 |
| 5 | C1-C2-C3-N4 -66°; C2-C3-N4-H17 -71°; C1-C2-C5-O6 -65°; C2-C5-O6-C7 -177°; C5-O6-C7-C8 160°; hydrogen bond O10-H···O6 2.18 Å | 0.142 |

**C[C@@H](CN)CO[C@H]1C[C@@H]1O**

| conformer | shape | relative energy (eV) |
| --- | --- | --- |
| 1 | C1-C2-C3-N4 179°; C2-C3-N4-H17 52°; C1-C2-C5-O6 -69°; C2-C5-O6-C7 173°; C5-O6-C7-C8 -153° | 0.000 |
| 2 | C1-C2-C3-N4 -173°; C2-C3-N4-H17 -175°; C1-C2-C5-O6 64°; C2-C5-O6-C7 175°; C5-O6-C7-C8 -153° | 0.004 |
| 3 | C1-C2-C3-N4 -61°; C2-C3-N4-H17 -167°; C1-C2-C5-O6 177°; C2-C5-O6-C7 177°; C5-O6-C7-C8 -153° | 0.007 |
| 4 | C1-C2-C3-N4 -61°; C2-C3-N4-H17 -167°; C1-C2-C5-O6 178°; C2-C5-O6-C7 -177°; C5-O6-C7-C8 80° | 0.016 |
| 5 | C1-C2-C3-N4 -62°; C2-C3-N4-H17 -53°; C1-C2-C5-O6 -61°; C2-C5-O6-C7 -175°; C5-O6-C7-C8 80° | 0.029 |